**Calculated tautomers (gas phase, 298.15 K, machine-learned potential, ±0.5 kcal/mol)**

tautomer A: tautomer B | ΔH (A to B) (kcal/mol) | ΔG (A to B) (kcal/mol)
- COC(=O)N1CC(C(C)=O)C(C#N)(C(=O)OC)C1: C=C(O)C1CN(C(=O)OC)CC1(C#N)C(=O)OC | 11.9 | 13.0
- COC(=O)N1CC(C(C)=O)C(C#N)(C(=O)OC)C1: COC(=O)N1CC(=C(C)O)C(C#N)(C(=O)OC)C1 | 10.5 | 10.6
- Cc1cc(CCCN2CCCS2)ccn1: C=C1C=C(CCCN2CCCS2)C=CN1 | 23.5 | 24.0
- CC(=O)C1CCCC(Cl)N1: CC(O)=C1CCCC(Cl)N1 | 9.7 | 9.3
- CC(=O)C1CCCC(Cl)N1: C=C(O)C1CCCC(Cl)N1 | 11.0 | 11.6
- CC(=O)c1cocc1N: C=C(O)c1cocc1N | 15.1 | 15.7
- CC(C)(C)CC(=O)CCN: CC(C)(C)CC(O)=CCN | 7.3 | 7.8
- CC(C)(C)CC(=O)CCN: CC(C)(C)C=C(O)CCN | 10.6 | 11.1
- COCC(=O)OCSC: COC=C(O)OCSC | 24.7 | 24.5